**Bond lengths and angles, computed (isolated molecules, atoms numbered as in the SMILES, hydrogens last)**

CO/C(=C\NC(C)=O)C1CC1

bond: length (Å)
C1-O2: 1.420
O2-C3: 1.381
C3=C4: 1.337
C4-N5: 1.393
N5-C6: 1.366
C6-C7: 1.508
C6=O8: 1.217
C3-C9: 1.475
C9-C10: 1.513
C10-C11: 1.499
C11-C9: 1.500

angle: value (degrees)
C1-O2-C3: 115.7
O2-C3-C4: 116.7
O2-C3-C9: 118.1
C4-C3-C9: 125.0
C3-C4-N5: 121.6
C4-N5-C6: 122.5
N5-C6-C7: 115.0
N5-C6-O8: 122.4
C7-C6-O8: 122.6
C3-C9-C10: 120.6
C3-C9-C11: 120.5
C10-C9-C11: 59.7
C9-C10-C11: 59.7
C10-C11-C9: 60.6

CO/C(=C\Oc1ccccc1)C1CC1

bond: length (Å)
C1-O2: 1.425
O2-C3: 1.355
C3=C4: 1.340
C4-O5: 1.380
O5-C6: 1.370
C6:C7: 1.390
C7:C8: 1.394
C8:C9: 1.388
C9:C10: 1.394
C10:C11: 1.386
C3-C12: 1.478
C12-C13: 1.507
C13-C14: 1.499
C11:C6: 1.393
C14-C12: 1.507

angle: value (degrees)
C1-O2-C3: 118.4
O2-C3-C4: 127.4
O2-C3-C12: 112.4
C4-C3-C12: 120.1
C3-C4-O5: 123.7
C4-O5-C6: 117.0
O5-C6-C7: 123.4
O5-C6-C11: 116.0
C7-C6-C11: 120.6
C6-C7-C8: 119.1
C7-C8-C9: 120.8
C8-C9-C10: 119.4
C9-C10-C11: 120.5
C10-C11-C6: 119.6

COC(=O)/C(=C/C(F)F)C1CC1

bond: length (Å)
C1-O2: 1.432
O2-C3: 1.340
C3=O4: 1.206
C3-C5: 1.496
C5=C6: 1.338
C6-C7: 1.489
C7-F8: 1.364
C7-F9: 1.360
C5-C10: 1.486
C10-C11: 1.503
C11-C12: 1.500
C12-C10: 1.506

angle: value (degrees)
C1-O2-C3: 114.2
O2-C3-O4: 123.5
O2-C3-C5: 113.4
O4-C3-C5: 123.1
C3-C5-C6: 119.6
C3-C5-C10: 114.3
C6-C5-C10: 126.1
C5-C6-C7: 124.4
C6-C7-F8: 110.2
C6-C7-F9: 108.7
F8-C7-F9: 106.6
C5-C10-C11: 118.4
C5-C10-C12: 121.8
C11-C10-C12: 59.8

COC(=O)/C(=C/C1CC1)C1CC1

bond: length (Å)
C1-O2: 1.430
O2-C3: 1.345
C3=O4: 1.209
C3-C5: 1.489
C5=C6: 1.343
C6-C7: 1.463
C7-C8: 1.515
C8-C9: 1.492
C5-C10: 1.487
C10-C11: 1.506
C11-C12: 1.500
C9-C7: 1.513
C12-C10: 1.503

angle: value (degrees)
C1-O2-C3: 114.1
O2-C3-O4: 122.6
O2-C3-C5: 111.8
O4-C3-C5: 125.5
C3-C5-C6: 115.8
C3-C5-C10: 119.1
C6-C5-C10: 125.1
C5-C6-C7: 127.1
C6-C7-C8: 117.9
C6-C7-C9: 117.4
C8-C7-C9: 59.0
C7-C8-C9: 60.4
C8-C9-C7: 60.5
C5-C10-C11: 120.2